Calculated reaction energies (gas phase, 298.15 K, ±0.8 kcal/mol)

| reaction | type | heat of reaction (kcal/mol) | Gibbs energy of reaction (kcal/mol) |
| --- | --- | --- | --- |
| CC(=O)ON1CCC(OCCl)CC1=O + hydrogen chloride (Cl) ⇌ COC1CCN(OC(C)=O)C(=O)C1 + chlorine (ClCl) | reverse of the chlorination of a saturated carbon | 31.4 | 30.7 |
| COC1CCN(OC(=O)CCl)C(=O)C1 + hydrogen chloride (Cl) ⇌ COC1CCN(OC(C)=O)C(=O)C1 + chlorine (ClCl) | reverse of the chlorination of a saturated carbon | 22.4 | 21.3 |